Deprotonation enthalpies of CC(=O)NC1=CC1CC(=O)O, calculated (gas phase, 298.15 K, ±0.5 kcal/mol)

ion formed: atom; deprotonation enthalpy (kcal/mol)
- CC(=O)[N-]C1=CC1CC(=O)O: N; 331.4
- CC(=O)NC1=CC1CC(=O)[O-]: O; 334.4
- [CH2-]C(=O)NC1=CC1CC(=O)O: C; 350.1
- CC(=O)NC1=CC1[CH-]C(=O)O: C; 358.0